## Conformers (computed, isolated molecules, atoms numbered as in the SMILES, hydrogens last, ±0.004 eV)

### NC(=O)COC(=O)OCCc1ccccc1

| conformer | shape | energy above the lowest (eV) |
| --- | --- | --- |
| 1 | H17-N1-C2-O3 -174°; N1-C2-C4-O5 -7°; C2-C4-O5-C6 -84°; C4-O5-C6-O7 -1°; O5-C6-O8-C9 -171° | 0.000 |
| 2 | H17-N1-C2-O3 -178°; N1-C2-C4-O5 -4°; C2-C4-O5-C6 176°; C4-O5-C6-O7 -1°; O5-C6-O8-C9 179° | 0.039 |
| 3 | H17-N1-C2-O3 5°; N1-C2-C4-O5 -6°; C2-C4-O5-C6 -94°; C4-O5-C6-O7 -5°; O5-C6-O8-C9 -180° | 0.060 |
| 4 | H17-N1-C2-O3 -172°; N1-C2-C4-O5 6°; C2-C4-O5-C6 93°; C4-O5-C6-O7 4°; O5-C6-O8-C9 -179° | 0.061 |
| 5 | H17-N1-C2-O3 0°; N1-C2-C4-O5 2°; C2-C4-O5-C6 -177°; C4-O5-C6-O7 0°; O5-C6-O8-C9 180° | 0.062 |

### NC(=O)COC(=O)OCc1ccccc1

| conformer | shape | energy above the lowest (eV) |
| --- | --- | --- |
| 1 | H16-N1-C2-O3 0°; N1-C2-C4-O5 -1°; C2-C4-O5-C6 178°; C4-O5-C6-O7 0°; O5-C6-O8-C9 176° | 0.000 |
| 2 | H16-N1-C2-O3 -179°; N1-C2-C4-O5 0°; C2-C4-O5-C6 178°; C4-O5-C6-O7 0°; O5-C6-O8-C9 -176° | 0.000 |
| 3 | H16-N1-C2-O3 -1°; N1-C2-C4-O5 -9°; C2-C4-O5-C6 -85°; C4-O5-C6-O7 -4°; O5-C6-O8-C9 -173° | 0.007 |
| 4 | H16-N1-C2-O3 172°; N1-C2-C4-O5 -8°; C2-C4-O5-C6 -89°; C4-O5-C6-O7 -3°; O5-C6-O8-C9 177° | 0.026 |
| 5 | H16-N1-C2-O3 179°; N1-C2-C4-O5 1°; C2-C4-O5-C6 -178°; C4-O5-C6-O7 0°; O5-C6-O8-C9 -179° | 0.040 |

### NCCOC(=O)OCC1CC1

| conformer | shape | energy above the lowest (eV) |
| --- | --- | --- |
| 1 | H12-N1-C2-C3 64°; N1-C2-C3-O4 -63°; C2-C3-O4-C5 -178°; C3-O4-C5-O6 3°; O4-C5-O7-C8 -178° | 0.000 |
| 2 | H12-N1-C2-C3 -57°; N1-C2-C3-O4 59°; C2-C3-O4-C5 83°; C3-O4-C5-O6 3°; O4-C5-O7-C8 176° | 0.009 |
| 3 | H12-N1-C2-C3 60°; N1-C2-C3-O4 -63°; C2-C3-O4-C5 -85°; C3-O4-C5-O6 -3°; O4-C5-O7-C8 177° | 0.010 |
| 4 | H12-N1-C2-C3 48°; N1-C2-C3-O4 60°; C2-C3-O4-C5 -101°; C3-O4-C5-O6 -2°; O4-C5-O7-C8 176° | 0.021 |
| 5 | H12-N1-C2-C3 60°; N1-C2-C3-O4 -63°; C2-C3-O4-C5 -84°; C3-O4-C5-O6 -3°; O4-C5-O7-C8 -179° | 0.025 |

### NCCOC(=O)OCCO

| conformer | shape | energy above the lowest (eV) |
| --- | --- | --- |
| 1 | H11-N1-C2-C3 66°; N1-C2-C3-O4 -65°; C2-C3-O4-C5 -179°; C3-O4-C5-O6 0°; O4-C5-O7-C8 176°; hydrogen bond O10-H···O6 1.92 Å | 0.000 |
| 2 | H11-N1-C2-C3 -64°; N1-C2-C3-O4 65°; C2-C3-O4-C5 -179°; C3-O4-C5-O6 -2°; O4-C5-O7-C8 178° | 0.003 |
| 3 | H11-N1-C2-C3 62°; N1-C2-C3-O4 -64°; C2-C3-O4-C5 -85°; C3-O4-C5-O6 -1°; O4-C5-O7-C8 -178° | 0.017 |
| 4 | H11-N1-C2-C3 61°; N1-C2-C3-O4 -64°; C2-C3-O4-C5 -85°; C3-O4-C5-O6 -2°; O4-C5-O7-C8 -178° | 0.037 |
| 5 | H11-N1-C2-C3 -61°; N1-C2-C3-O4 -60°; C2-C3-O4-C5 -83°; C3-O4-C5-O6 -2°; O4-C5-O7-C8 178° | 0.039 |

### NCCOC(=O)OCOC(F)(F)F

| conformer | shape | energy above the lowest (eV) |
| --- | --- | --- |
| 1 | H14-N1-C2-C3 61°; N1-C2-C3-O4 62°; C2-C3-O4-C5 -180°; C3-O4-C5-O6 0°; O4-C5-O7-C8 175° | 0.000 |
| 2 | H14-N1-C2-C3 56°; N1-C2-C3-O4 -60°; C2-C3-O4-C5 -85°; C3-O4-C5-O6 -2°; O4-C5-O7-C8 175° | 0.013 |
| 3 | H14-N1-C2-C3 75°; N1-C2-C3-O4 -179°; C2-C3-O4-C5 176°; C3-O4-C5-O6 0°; O4-C5-O7-C8 175° | 0.044 |
| 4 | H14-N1-C2-C3 -67°; N1-C2-C3-O4 64°; C2-C3-O4-C5 180°; C3-O4-C5-O6 -1°; O4-C5-O7-C8 175° | 0.045 |
| 5 | H14-N1-C2-C3 60°; N1-C2-C3-O4 62°; C2-C3-O4-C5 -176°; C3-O4-C5-O6 0°; O4-C5-O7-C8 180° | 0.069 |

### NCCOC(=O)OCc1ccco1

| conformer | shape | energy above the lowest (eV) |
| --- | --- | --- |
| 1 | H14-N1-C2-C3 57°; N1-C2-C3-O4 -62°; C2-C3-O4-C5 -179°; C3-O4-C5-O6 1°; O4-C5-O7-C8 -176° | 0.000 |
| 2 | H14-N1-C2-C3 58°; N1-C2-C3-O4 -60°; C2-C3-O4-C5 -83°; C3-O4-C5-O6 -2°; O4-C5-O7-C8 -176° | 0.006 |
| 3 | H14-N1-C2-C3 -178°; N1-C2-C3-O4 -64°; C2-C3-O4-C5 -179°; C3-O4-C5-O6 2°; O4-C5-O7-C8 -179° | 0.028 |
| 4 | H14-N1-C2-C3 58°; N1-C2-C3-O4 -179°; C2-C3-O4-C5 -83°; C3-O4-C5-O6 -2°; O4-C5-O7-C8 -176° | 0.035 |
| 5 | H14-N1-C2-C3 178°; N1-C2-C3-O4 65°; C2-C3-O4-C5 -180°; C3-O4-C5-O6 -1°; O4-C5-O7-C8 179° | 0.069 |